Computed isomers (isolated molecules, 298.15 K)

**C13H17NO3 (±0.03 eV)**

isomer	relative enthalpy (eV)
COc1cccc(NC(=O)[C@H]2CCCOC2)c1	0.000
Oc1ncccc1[C@H](O)[C@@H]1C[C@H]2OCCC[C@@H]12	0.552
CC[C@H]1CC[C@@H]1[C@H](O)C(=O)Oc1ccccn1	0.342

**C11H20N2O (±0.01 eV)**

isomer	relative enthalpy (eV)
CC(=O)N[C@H]1CNC[C@H]2CCCC[C@H]21	0.263
CC(=O)N[C@H]1CNC[C@@H]2CCCC[C@H]21	0.036
CC(=O)N[C@H]1CNC[C@@H]2CCCC[C@@H]21	0.071
CC(=O)N[C@H]1CNC[C@H]2CCCC[C@@H]21	0.000

**C14H21ClF2N6O (±0.015 eV)**

isomer	relative enthalpy (eV)
CC(=O)N[C@H]1C[C@H](N(CC(F)F)c2cnnnc2)CCC[C@H](Cl)N1	0.000
CC(=O)N[C@H]1C[C@@H](N(CC(F)F)c2cnnnc2)CCC[C@H](Cl)N1	0.165
CC(=O)N[C@H]1C[C@H](N(CC(F)F)c2cnnnc2)CCC[C@@H](Cl)N1	0.106
CC(=O)N[C@H]1C[C@@H](N(CC(F)F)c2cnnnc2)CCC[C@@H](Cl)N1	0.170